**Reaction energies (computed, isolated molecules, 298.15 K, from a machine-learned potential, ±3 kJ/mol)**

| reaction | type | reaction enthalpy (kJ/mol) | ΔG (kJ/mol) |
| --- | --- | --- | --- |
| C=CC(OC(=O)CP(C)C)C1CO1 + C (methane) ⇌ C=C (ethylene) + CC(OC(=O)CP(C)C)C1CO1 | exchange of groups with methane | 15.4 | 10.8 |
| C=CC(OC(=O)CP(C)C)C1CO1 + ClCl (chlorine) ⇌ C=CC(Cl)(OC(=O)CP(C)C)C1CO1 + Cl (hydrogen chloride) | chlorination of a saturated carbon | -113.6 | -108.2 |
| C=CC(OC(=O)CP(C)C)C1CO1 + O (water) ⇌ C=CC(O)C1CO1 + CP(C)CC(=O)O | hydrolysis of the C(=O)-O bond | 8.7 | 2.1 |
| C=CC(OC(=O)CP(C)C)C1CO1 + [H][H] (hydrogen) ⇌ CCC(OC(=O)CP(C)C)C1CO1 | hydrogenation of the C=C bond | -127.7 | -91.9 |
| C=CC(OC(=O)CP(C)C)SC + O (water) ⇌ C=CC(O)SC + CP(C)CC(=O)O | hydrolysis of the C(=O)-O bond | 4.5 | -2.7 |
| C=CC(OC(=O)CP(C)C)SC + BrBr (bromine) ⇌ CSC(OC(=O)CP(C)C)C(Br)CBr | addition of bromine to the C=C bond | -117.7 | -65.3 |
| C=CC(OC(=O)CP(C)C)SC + C=CC=C (1,3-butadiene) ⇌ CSC(OC(=O)CP(C)C)C1CC=CCC1 | Diels-Alder reaction with 1,3-butadiene | -170.7 | -107.3 |
| C=CC(OC(=O)CP(C)C)SC + C (methane) ⇌ C=CC(OC(C)=O)SC + CP(C)C | exchange of groups with methane | 11.5 | -0.2 |
| C=CC(OC(=O)CS(C)(=O)=O)C(N)=O + Cl (hydrogen chloride) ⇌ CC(Cl)C(OC(=O)CS(C)(=O)=O)C(N)=O | addition of hydrogen chloride to the C=C bond | -72.3 | -24.5 |
| C=CC(OC(=O)CS(C)(=O)=O)C(N)=O + C (methane) ⇌ C=C (ethylene) + CC(OC(=O)CS(C)(=O)=O)C(N)=O | exchange of groups with methane | 8.8 | 5.7 |
| C=CC(OC(=O)CS(C)(=O)=O)C(N)=O + ClCl (chlorine) ⇌ C=CC(OC(=O)CS(=O)(=O)CCl)C(N)=O + Cl (hydrogen chloride) | chlorination of a saturated carbon | -91.5 | -88.9 |
| C=CC(OC(=O)CS(C)(=O)=O)C(N)=O + BrBr (bromine) ⇌ CS(=O)(=O)CC(=O)OC(C(N)=O)C(Br)CBr | addition of bromine to the C=C bond | -115.3 | -63.5 |